A distorted molecule, calculated positions (bohr) and forces (hartree/bohr, ±0.00018). Atoms in the order of the SMILES, hydrogens last

## CO/C(Cc1cccs1)=N/CC(F)(F)F

Energy above the relaxed shape: 0.0371 hartree

atom x y z Fx Fy Fz
C1 1.675 -0.065 -6.051 0.0003 -0.0263 -0.0638
O2 2.399 0.648 -3.728 0.0194 0.0219 0.0628
C3 0.637 0.986 -1.934 -0.0327 -0.0195 0.0185
C4 1.785 1.637 0.709 0.0074 -0.0187 -0.0257
C5 2.324 -0.643 2.418 -0.0044 0.0214 -0.0550
C6 1.316 -1.163 4.684 -0.0363 0.0700 -0.0060
C7 2.007 -3.459 5.516 -0.0303 -0.0498 0.0997
C8 3.356 -4.840 3.941 0.0414 -0.0346 -0.0226
S9 4.002 -3.183 1.211 -0.0020 0.0033 0.0104
N10 -1.719 0.573 -2.448 0.0582 -0.0016 -0.0306
C11 -3.590 0.663 -0.614 0.0253 0.0235 0.0523
C12 -4.957 3.101 -0.802 -0.0263 0.0401 0.0305
F13 -6.096 3.558 -2.945 -0.0120 -0.0130 -0.0182
F14 -6.787 3.298 1.077 0.0189 -0.0085 -0.0177
F15 -3.462 5.136 -0.489 0.0096 -0.0074 0.0097
H16 3.384 -0.102 -7.267 -0.0078 -0.0024 0.0112
H17 0.438 1.276 -6.915 -0.0140 0.0083 -0.0033
H18 0.783 -1.945 -6.116 0.0015 0.0068 0.0037
H19 0.537 2.983 1.578 -0.0017 0.0043 0.0082
H20 3.567 2.520 0.218 0.0024 0.0068 0.0042
H21 -0.055 0.156 5.564 0.0152 -0.0121 -0.0021
H22 1.367 -4.129 7.470 0.0137 0.0057 -0.0320
H23 4.327 -6.609 4.393 -0.0081 0.0072 -0.0073
H24 -4.872 -0.787 -0.844 -0.0302 -0.0314 -0.0089
H25 -2.882 0.472 1.398 -0.0077 0.0060 -0.0179